Calculated geometry (isolated molecules, Å, at the energy minimum)

CC(=O)Cc1cc(Cc2ccccc2)[nH]n1, C13H14N2O:

30
CC(=O)Cc1cc(Cc2ccccc2)[nH]n1 C13H14N2O
C -2.0851 -3.7190 -0.4734
C -2.9445 -2.6822 -1.1450
O -4.0819 -2.4543 -0.7975
C -2.2967 -1.9089 -2.2824
C -1.3533 -0.8941 -1.7209
C -1.6707 0.3188 -1.0718
C -0.4573 0.8469 -0.6874
C -0.0931 2.1223 0.0072
C 1.1308 1.9712 0.8753
C 1.0626 1.2430 2.0646
C 2.1924 1.0667 2.8514
C 3.4111 1.6135 2.4570
C 3.4902 2.3358 1.2738
C 2.3536 2.5125 0.4876
N 0.4772 -0.0377 -1.1025
N -0.0412 -1.1116 -1.7291
H -1.0830 -3.3284 -0.3017
H -2.5434 -4.0389 0.4570
H -1.9865 -4.5762 -1.1418
H -1.7323 -2.5879 -2.9213
H -3.0860 -1.4298 -2.8571
H -2.6463 0.7418 -0.9088
H 0.0812 2.9055 -0.7327
H -0.9465 2.4365 0.6079
H 0.1179 0.8102 2.3685
H 2.1243 0.5030 3.7711
H 4.2904 1.4771 3.0701
H 4.4315 2.7657 0.9623
H 2.4167 3.0823 -0.4309
H 1.4681 0.0163 -0.9495

Rotational constants (GHz): 1.284, 0.235, 0.224

CC(=O)Cc1cc([Si](C)(C)C)[nH]n1, C9H16N2OSi:

29
CC(=O)Cc1cc([Si](C)(C)C)[nH]n1 C9H16N2OSi
C 2.1499 3.2686 1.7398
C 1.2563 3.5638 0.5653
O 1.6722 4.0472 -0.4639
C -0.2120 3.2075 0.7336
C -0.3896 1.7237 0.6844
C -0.3064 0.8747 -0.4368
C -0.5031 -0.4114 0.0427
Si -0.5329 -2.0662 -0.8240
C -1.6817 -1.9448 -2.2845
C 1.1903 -2.4935 -1.3891
C -1.1474 -3.3275 0.4094
N -0.6770 -0.2483 1.3821
N -0.6148 1.0271 1.7972
H 3.1919 3.3412 1.4452
H 1.9439 3.9969 2.5262
H 1.9274 2.2838 2.1486
H -0.7682 3.6902 -0.0668
H -0.5699 3.5654 1.6989
H -0.1308 1.1665 -1.4582
H -1.3459 -1.1740 -2.9793
H -1.7211 -2.8896 -2.8284
H -2.6937 -1.6907 -1.9686
H 1.5770 -1.7298 -2.0648
H 1.8739 -2.5651 -0.5427
H 1.2033 -3.4483 -1.9171
H -1.2004 -4.3153 -0.0500
H -2.1459 -3.0795 0.7719
H -0.4799 -3.4083 1.2694
H -0.8653 -0.9644 2.0596

Rotational constants (GHz): 1.382, 0.329, 0.311

CC(=O)Nc1cc(Br)[nH]n1, C5H6BrN3O:

16
CC(=O)Nc1cc(Br)[nH]n1 C5H6BrN3O
C 1.2003 -0.5617 -2.7513
C 0.2945 -0.6092 -1.5464
O -0.6583 -1.3596 -1.4792
N 0.6382 0.2463 -0.5354
C -0.0285 0.3665 0.6785
C -1.1718 -0.3160 1.1445
C -1.3585 0.2240 2.3953
Br -2.6500 -0.1249 3.6832
N -0.3933 1.1370 2.6068
N 0.4463 1.2432 1.5554
H 1.7634 -1.4917 -2.7946
H 0.5811 -0.5040 -3.6421
H 1.8955 0.2745 -2.7348
H 1.4382 0.8437 -0.6471
H -1.7469 -1.0679 0.6431
H -0.2501 1.6997 3.4241

Rotational constants (GHz): 2.978, 0.377, 0.335

CC(=O)Nc1cc(C(C)=O)[nH]n1, C7H9N3O2:

21
CC(=O)Nc1cc(C(C)=O)[nH]n1 C7H9N3O2
C -1.1543 -2.4903 -3.0225
C -0.5699 -1.7726 -1.8327
O 0.2175 -2.3046 -1.0748
N -1.0037 -0.4867 -1.6648
C -0.6174 0.3579 -0.6304
C 0.2700 0.1317 0.4360
C 0.2562 1.3308 1.1288
C 0.9493 1.8016 2.3384
C 1.8677 0.8334 3.0245
O 0.7599 2.9358 2.7367
N -0.5894 2.1515 0.4732
N -1.1388 1.5846 -0.6061
H -1.7059 -1.8350 -3.6924
H -1.8204 -3.2707 -2.6597
H -0.3445 -2.9693 -3.5655
H -1.6540 -0.0951 -2.3227
H 0.8197 -0.7645 0.6461
H 1.3108 -0.0529 3.3274
H 2.6470 0.5086 2.3358
H 2.3114 1.3092 3.8927
H -0.8111 3.0966 0.7319

Rotational constants (GHz): 2.420, 0.471, 0.396